**Reaction enthalpies from bond strengths (computed, isolated molecules, 298.15 K, bond dissociation enthalpies in kcal/mol, from a machine-learned potential, ±0.5 kcal/mol)**

C#Cc1cnc(OC)nc1 + CCl -> COC + C#Cc1cnc(Cl)nc1: ΔH 14.7 kcal/mol
  broken: O-C in C#Cc1cnc(OC)nc1 108.3, C-Cl in CCl 83.6
  formed: O-C in COC 83.5, C-Cl in C#Cc1cnc(Cl)nc1 93.7

C#Cc1cnc(S(C)(=O)=O)nc1 + [H][H] -> CS(=O)(=O)c1ncccn1 + C#C: ΔH -3.2 kcal/mol
  broken: C-C in C#Cc1cnc(S(C)(=O)=O)nc1 140.9, H-H in [H][H] 104.1
  formed: C-H in CS(=O)(=O)c1ncccn1 115.0, C-H in C#C 133.2

C#Cc1cnc([N+](=O)[O-])nc1 + S -> C#CS + O=[N+]([O-])c1ncccn1: ΔH 9.0 kcal/mol
  broken: C-C in C#Cc1cnc([N+](=O)[O-])nc1 141.4, S-H in S 90.9
  formed: C-S in C#CS 107.5, C-H in O=[N+]([O-])c1ncccn1 115.8

C#Cc1ncc(C(=O)O)cn1 + Cl -> O=C(O)Cl + C#Cc1ncccn1: ΔH 11.2 kcal/mol
  broken: C-C in C#Cc1ncc(C(=O)O)cn1 107.0, Cl-H in Cl 103.0
  formed: C-Cl in O=C(O)Cl 84.1, C-H in C#Cc1ncccn1 114.7

C#Cc1ncc(C(C)(C)C)cn1 + ClCl -> C#Cc1ncc(C(C)(C)CCl)cn1 + Cl: ΔH -27.8 kcal/mol
  broken: C-H in C#Cc1ncc(C(C)(C)C)cn1 102.7, Cl-Cl in ClCl 57.8
  formed: C-Cl in C#Cc1ncc(C(C)(C)CCl)cn1 85.3, H-Cl in Cl 103.0

C#Cc1ncc(C(C)=O)cn1 + S -> C#Cc1ncc(S)cn1 + CC=O: ΔH 11.4 kcal/mol
  broken: C-C in C#Cc1ncc(C(C)=O)cn1 98.4, S-H in S 90.9
  formed: C-S in C#Cc1ncc(S)cn1 88.8, C-H in CC=O 89.1

C#Cc1ncc(C(C)C)cn1 + [H][H] -> CCC + C#Cc1ncccn1: ΔH -5.6 kcal/mol
  broken: C-C in C#Cc1ncc(C(C)C)cn1 103.4, H-H in [H][H] 104.1
  formed: C-H in CCC 98.4, C-H in C#Cc1ncccn1 114.7